Geometry, calculated (isolated molecules, Å, at the energy minimum):

20
C5H10N4S
H -0.971 -1.414 1.843
N -1.002 3.420 -0.304
H 1.570 -1.974 -0.846
H -0.132 -2.479 -0.922
N -0.601 2.176 0.037
H 0.793 -2.699 0.563
N -1.112 3.683 -1.540
H -1.881 -1.203 0.342
S -0.696 2.319 -2.477
H 1.454 -0.701 1.959
H -1.436 0.209 1.316
C 0.637 -2.036 -0.285
C 1.302 -0.063 1.089
H 0.064 -0.329 -1.884
H 2.239 0.001 0.537
H 1.023 0.930 1.430
N 0.035 0.157 -1.007
C -0.387 1.434 -1.035
C 0.208 -0.662 0.209
C -1.107 -0.769 0.975
SMILES: CC(C)(C)Nc1nnns1